# Bond dissociation enthalpies of CC(=[N+]=[N-])C(=O)O (computed, isolated molecules, 298.15 K, some bonds left out, from a machine-learned potential, ±0.4 kcal/mol)

{"bond": "C-H", "radicals_formed": "[CH2]C(=[N+]=[N-])C(=O)O + [H] (hydrogen atom)", "bond_dissociation_enthalpy_kcal_per_mol": 88.8}
{"bond": "C-C", "radicals_formed": "[CH3] (methyl radical) + [N-]=[N+]=[C]C(=O)O", "bond_dissociation_enthalpy_kcal_per_mol": 95.9}
{"bond": "O-H", "radicals_formed": "CC(=[N+]=[N-])C([O])=O + [H] (hydrogen atom)", "bond_dissociation_enthalpy_kcal_per_mol": 107.4}